Reaction energies (computed, isolated molecules, 298.15 K, machine-learned potential, ±0.8 kcal/mol):

reaction: type | reaction enthalpy (kcal/mol)
CN(C)C(O)CC(=O)CCl + C (methane) = CC(=O)CC(O)N(C)C + CCl (chloromethane): exchange of groups with methane | 0.0
C=COC(C=CSC)c1ccc(C)cc1 + BrBr (bromine) = CSC=CC(OC(Br)CBr)c1ccc(C)cc1: addition of bromine to the C=C bond | -29.0
CS(=O)(=O)c1ccc(Cc2ccccc2)nc1 + C (methane) = Cc1ccc(S(C)(=O)=O)cn1 + Cc1ccccc1 (toluene): exchange of groups with methane | 2.5
CP(C)c1ncccc1C(F)(F)F + O[N+](=O)[O-] (nitric acid) = CP(C)c1nccc([N+](=O)[O-])c1C(F)(F)F + O (water): nitration of the aromatic ring with nitric acid | -18.8
C=CN(C)CCCO + BrBr (bromine) = CN(CCCO)C(Br)CBr: addition of bromine to the C=C bond | -28.6
C=CCC(=O)Nc1cccc(N)c1 + Br (hydrogen bromide) = Nc1cccc(NC(=O)CCCBr)c1: addition of hydrogen bromide to the C=C bond | -17.1
CS(=O)(=O)c1ccc(O)o1 + O[N+](=O)[O-] (nitric acid) = CS(=O)(=O)c1cc([N+](=O)[O-])c(O)o1 + O (water): nitration of the aromatic ring with nitric acid | -31.0
OCCC1C=CCCC1 + C (methane) = CC1C=CCCC1 + CCO (ethanol): exchange of groups with methane | 2.3